Conformers, calculated (isolated molecules, atoms numbered as in the SMILES, hydrogens last, from a machine-learned potential, ±0.004 eV)

COC(=O)/C=C/C(=O)OCOc1ccccc1

conformer	shape	relative energy (eV)
1	C1-O2-C3-O4 0°; O2-C3-C5-C6 -179°; C5-C6-C7-O8 3°; C6-C7-O9-C10 177°; C7-O9-C10-O11 -82°	0.000
2	C1-O2-C3-O4 1°; O2-C3-C5-C6 179°; C5-C6-C7-O8 -2°; C6-C7-O9-C10 -176°; C7-O9-C10-O11 82°	0.000
3	C1-O2-C3-O4 0°; O2-C3-C5-C6 -178°; C5-C6-C7-O8 175°; C6-C7-O9-C10 174°; C7-O9-C10-O11 -82°	0.017
4	C1-O2-C3-O4 0°; O2-C3-C5-C6 -179°; C5-C6-C7-O8 177°; C6-C7-O9-C10 176°; C7-O9-C10-O11 -82°	0.017
5	C1-O2-C3-O4 0°; O2-C3-C5-C6 -1°; C5-C6-C7-O8 172°; C6-C7-O9-C10 174°; C7-O9-C10-O11 -85°	0.034

COC(=O)/C=C\C(=O)OCOc1ccccc1

conformer	shape	relative energy (eV)
1	C1-O2-C3-O4 -4°; O2-C3-C5-C6 -63°; C5-C6-C7-O8 154°; C6-C7-O9-C10 180°; C7-O9-C10-O11 -134°	0.000
2	C1-O2-C3-O4 -2°; O2-C3-C5-C6 -102°; C5-C6-C7-O8 -167°; C6-C7-O9-C10 179°; C7-O9-C10-O11 -162°	0.002
3	C1-O2-C3-O4 0°; O2-C3-C5-C6 -177°; C5-C6-C7-O8 -101°; C6-C7-O9-C10 -180°; C7-O9-C10-O11 -86°	0.030
4	C1-O2-C3-O4 -7°; O2-C3-C5-C6 -72°; C5-C6-C7-O8 -13°; C6-C7-O9-C10 176°; C7-O9-C10-O11 -85°	0.046
5	C1-O2-C3-O4 7°; O2-C3-C5-C6 71°; C5-C6-C7-O8 17°; C6-C7-O9-C10 175°; C7-O9-C10-O11 -129°	0.054

COC(=O)/C=C/C(=O)OCS(C)(=O)=O

conformer	shape	relative energy (eV)
1	C1-O2-C3-O4 0°; O2-C3-C5-C6 -178°; C5-C6-C7-O8 0°; C6-C7-O9-C10 -178°; C7-O9-C10-S11 -95°	0.000
2	C1-O2-C3-O4 0°; O2-C3-C5-C6 -179°; C5-C6-C7-O8 4°; C6-C7-O9-C10 174°; C7-O9-C10-S11 -101°	0.011
3	C1-O2-C3-O4 0°; O2-C3-C5-C6 0°; C5-C6-C7-O8 1°; C6-C7-O9-C10 -179°; C7-O9-C10-S11 82°	0.028
4	C1-O2-C3-O4 0°; O2-C3-C5-C6 -2°; C5-C6-C7-O8 -175°; C6-C7-O9-C10 179°; C7-O9-C10-S11 96°	0.038
5	C1-O2-C3-O4 0°; O2-C3-C5-C6 179°; C5-C6-C7-O8 2°; C6-C7-O9-C10 180°; C7-O9-C10-S11 174°	0.045